# Electron affinities of radicals, calculated (isolated molecules, 298.15 K, ±1.8 kJ/mol)

radical,anion,electron affinity (kJ/mol)
N=CCB([O])O,N=CCB([O-])O,309